Computed enthalpies of isomers (gas phase, 298.15 K)

C9H14O3 (±2 kJ/mol)

| isomer | enthalpy above the lowest of these (kJ/mol) |
| --- | --- |
| CC[C@H]1CC[C@H](OC(C)=O)C1=O | 0.0 |
| CC(=O)O[C@H]1C[C@H](C2CC2)CO1 | 103.3 |
| CC(=O)O[C@H]1CO[C@H](C2CC2)C1 | 118.8 |
| COC(=O)[C@H]1CO[C@H](C2CC2)C1 | 138.4 |
| COC(=O)[C@H]1C[C@H](C2CC2)CO1 | 148.6 |
| COC[C@H]1CC[C@H]([C@@H]2CO2)C1=O | 208.2 |

C9H15NSi (±0.9 kJ/mol)

| isomer | enthalpy above the lowest of these (kJ/mol) |
| --- | --- |
| CC#C/C=C\C=N\[Si](C)(C)C | 0.0 |
| CC#C/C=C/C=N\[Si](C)(C)C | 11.4 |
| CC#C/C=C\C=N/[Si](C)(C)C | 14.8 |

C9H13NO (±0.9 kJ/mol)

| isomer | enthalpy above the lowest of these (kJ/mol) |
| --- | --- |
| N#CC/C=C\[C@H]1C[C@@H]1CCO | 0.0 |
| N#CC/C=C/[C@H]1C[C@@H]1CCO | 4.6 |
| N#CC/C=C\[C@H]1C[C@H]1CCO | 7.4 |
| N#CC/C=C/[C@H]1C[C@H]1CCO | 7.6 |

C12H14O (±1 kJ/mol)

| isomer | enthalpy above the lowest of these (kJ/mol) |
| --- | --- |
| CC(=O)/C=C/CCc1ccccc1 | 0.0 |
| CC(=O)/C=C\CCc1ccccc1 | 7.4 |